**Tautomeric equilibria, computed (gas phase, 298.15 K, machine-learned potential, ±1.5 kJ/mol)**

tautomer A: tautomer B | ΔH (A to B) (kJ/mol) | ΔG (A to B) (kJ/mol) | B at equilibrium (%)
- C=CCCC(C)=O: C=CCCC(=C)O | 50 | 52 | <1
- C=CCCC(C)=O: C=CCC=C(C)O | 41 | 44 | <1
- C=CC[N+](=O)[O-]: C=CC=[N+]([O-])O | 26 | 28 | <1
- CC(=O)C=CCC(C)C: CC(=O)CC=CC(C)C | 10 | 8 | 3
- CC(=O)C=CCC(C)C: C=C(O)C=CCC(C)C | 44 | 46 | <1
- CC(=O)C=CCC(C)C: CC(O)=CC=CC(C)C | 33 | 34 | <1
- CC(=O)C=CCC(C)C: C=C(O)CC=CC(C)C | 57 | 58 | <1
- CC(=O)C=CCC(N)=O: CC(O)=CC=CC(=N)O | 72 | 71 | <1
- CC(=O)C=CCC(N)=O: CC(=O)CC=CC(N)=O | 8 | 1 | 42
- CC(=O)C=CCC(N)=O: CC(=O)CC=CC(=N)O | 56 | 53 | <1
- CC(=O)C=CCC(N)=O: CC(=O)C=CC=C(N)O | 69 | 65 | <1
- CC(=O)C=CCO: C=C(O)C=CCO | 42 | 45 | <1
- CC(=O)C=CCS: C=C(O)C=CCS | 42 | 44 | <1
- CC(=O)C=CC[N+](=O)[O-]: CC(=O)C=CC=[N+]([O-])O | 20 | 20 | <1
- CC(=O)C=CC[N+](=O)[O-]: CC(O)=CC=C[N+](=O)[O-] | 19 | 20 | <1
- CC(=O)C=CC[N+](=O)[O-]: CC(=O)CC=C[N+](=O)[O-] | 4 | 3 | 22
- CC(=O)C=CC[N+](=O)[O-]: C=C(O)CC=C[N+](=O)[O-] | 50 | 51 | <1
- CC(=O)CC=CBr: CC(O)=CC=CBr | 25 | 28 | <1
- CC(=O)CC=CBr: C=C(O)CC=CBr | 51 | 55 | <1
- CC(=O)CC=CC=O: CC(O)=CC=CC=O | 17 | 21 | <1
- CC(=O)CC=CC=O: C=C(O)C=CC=CO | 61 | 66 | <1
- CC(=O)CC=CC=O: CC(=O)C=CCC=O | 7 | 8 | 4
- CC(=O)CC=CC=O: C=C(O)C=CCC=O | 50 | 53 | <1
- CC(=O)CC=CCC=O: C=C(O)CC=CCC=O | 45 | 50 | <1
- CC(=O)CC=CCC=O: CC(=O)C=CCCC=O | -9 | -8 | 96
- CC(=O)CC=CCC=O: CC(O)=CC=CC=CO | 38 | 40 | <1
- CC(=O)CC=CCC=O: CC(O)=CC=CCC=O | 25 | 26 | <1
- CC(=O)CC=CCN: CC(=O)C=CCCN | -9 | -7 | 95
- CC(=O)CC=CCN: C=C(O)C=CCCN | 33 | 37 | <1
- CC(=O)CC=CCN: CC(O)=CC=CCN | 24 | 27 | <1
- CC(=O)CC=CCN: C=C(O)CC=CCN | 49 | 52 | <1
- CC(=O)CC=CCS: CC(=O)C=CCCS | -6 | -4 | 84
- CC(=O)CC=CCS: CC(O)=CC=CCS | 24 | 26 | <1
- CC(=O)CC=CCS: C=C(O)CC=CCS | 48 | 50 | <1
- CC(=O)CC=CCS: C=C(O)C=CCCS | 35 | 39 | <1